# Geometry (computed, isolated molecules, Å, at the energy minimum)

## COCNC(=O)CC1CC1, C7H13NO2

Rotational constants (GHz): 2.296, 0.754, 0.681

23
C7H13NO2
C 0.0902 1.3886 -2.3936
H 1.1482 -2.3367 -0.0829
H -1.5898 -1.0336 0.4567
N -0.1387 1.6677 0.5192
O 1.8549 0.6031 0.3091
H -0.3796 -2.6133 -1.0363
H 1.0264 -0.9799 2.0803
C 0.1741 -0.4592 1.6477
C 0.1352 2.6981 -0.4470
C -0.6477 -1.4218 0.8218
H -0.4252 -0.0449 2.4611
H -1.5284 -3.4518 1.0376
C 0.7312 0.6438 0.7748
H 1.1643 1.5340 -2.5266
H 1.2196 2.7521 -0.5494
H -0.0695 0.4430 -1.8714
H -0.2609 3.6432 -0.0866
H -0.4000 1.3524 -3.3616
C -0.6185 -2.8846 1.1575
H -1.0757 1.5923 0.8728
H 0.0023 -3.1877 1.9875
C 0.0692 -2.3811 -0.0830
O -0.4815 2.4762 -1.6875

## COCNC(=O)CN[N+](=O)[O-], C4H9N3O4

Rotational constants (GHz): 1.972, 0.685, 0.592

20
C4H9N3O4
H 0.2571 -1.6355 1.1356
H -1.7137 -2.7373 0.2355
O 1.7551 3.1346 -0.6471
C 1.9963 -0.2670 -0.1051
H 2.1192 -0.3545 0.9704
N 2.4517 1.0355 -0.5354
H -1.4436 0.8940 0.7930
C 0.5594 -0.5335 -0.5432
O -2.3766 -0.9692 0.8688
O 1.0743 1.8844 0.9988
C -1.5324 -1.6880 0.0214
C -2.4027 0.4211 0.5761
H -3.1680 0.8560 1.2105
H -2.6510 0.5893 -0.4736
H 2.4783 1.1619 -1.5389
O 0.1238 -0.0201 -1.5561
N 1.6901 2.0909 -0.0334
H -1.7342 -1.4710 -1.0282
N -0.1315 -1.3977 0.2393
H 2.6482 -0.9939 -0.5883